**Conformers (computed, isolated molecules, atoms numbered as in the SMILES, hydrogens last, machine-learned potential, ±0.4 kJ/mol)**

C=C[C@H]1CCC[C@@H](S(C)(=O)=O)[C@@H]1C(N)=O:

conformer	shape	energy above the lowest (kJ/mol)
1	C1-C2-C3-C4 -6°; C6-C7-S8-C9 -150°; C7-C12-C13-N14 114°; C12-C13-N14-H31 -21°; C2 on C3 equatorial; S8 on C7 equatorial; C13 on C12 equatorial	0.00
2	C1-C2-C3-C4 -106°; C6-C7-S8-C9 -148°; C7-C12-C13-N14 108°; C12-C13-N14-H31 -174°; C2 on C3 equatorial; S8 on C7 equatorial; C13 on C12 equatorial; hydrogen bond N14-H···O10 2.28 Å	4.41
3	C1-C2-C3-C4 124°; C6-C7-S8-C9 -57°; C7-C12-C13-N14 121°; C12-C13-N14-H31 -26°; C2 on C3 equatorial; S8 on C7 equatorial; C13 on C12 equatorial	7.07
4	C1-C2-C3-C4 -6°; C6-C7-S8-C9 -68°; C7-C12-C13-N14 127°; C12-C13-N14-H31 -170°; C2 on C3 equatorial; S8 on C7 equatorial; C13 on C12 equatorial	8.31
5	C1-C2-C3-C4 -109°; C6-C7-S8-C9 81°; C7-C12-C13-N14 -71°; C12-C13-N14-H31 22°; C2 on C3 equatorial; S8 on C7 equatorial; C13 on C12 equatorial	18.32

C=C[C@H]1CCC[C@H](SC)CC1:

conformer	shape	energy above the lowest (kJ/mol)
1	C1-C2-C3-C4 118°; C6-C7-S8-C9 162°	0.00
2	C1-C2-C3-C4 -8°; C6-C7-S8-C9 162°	1.74
3	C1-C2-C3-C4 -125°; C6-C7-S8-C9 162°	1.81
4	C1-C2-C3-C4 124°; C6-C7-S8-C9 62°	2.43
5	C1-C2-C3-C4 118°; C6-C7-S8-C9 -73°	3.04

C=C[C@H]1CCC[C@@H](SC)CC1:

conformer	shape	energy above the lowest (kJ/mol)
1	C1-C2-C3-C4 115°; C6-C7-S8-C9 -163°	0.00
2	C1-C2-C3-C4 -120°; C6-C7-S8-C9 -163°	1.86
3	C1-C2-C3-C4 115°; C6-C7-S8-C9 -57°	2.39
4	C1-C2-C3-C4 -124°; C6-C7-S8-C9 -163°	4.09
5	C1-C2-C3-C4 -7°; C6-C7-S8-C9 -72°	4.54

C=C[C@H]1CCC[C@H](S[C@H]2O[C@H](F)C[C@H]2C(C)(C)C)C1:

conformer	shape	energy above the lowest (kJ/mol)
1	C1-C2-C3-C4 -137°; C6-C7-S8-C9 142°; C7-S8-C9-O10 61°; C13-C14-C15-C16 -72°; C2 on C3 axial; S8 on C7 equatorial	0.00
2	C1-C2-C3-C4 -134°; C6-C7-S8-C9 80°; C7-S8-C9-O10 63°; C13-C14-C15-C16 -73°; C2 on C3 axial; S8 on C7 equatorial	0.97
3	C1-C2-C3-C4 121°; C6-C7-S8-C9 73°; C7-S8-C9-O10 57°; C13-C14-C15-C16 -72°; C2 on C3 axial; S8 on C7 equatorial	1.76
4	C1-C2-C3-C4 10°; C6-C7-S8-C9 60°; C7-S8-C9-O10 59°; C13-C14-C15-C16 -173°; C2 on C3 axial; S8 on C7 equatorial	16.41
5	C1-C2-C3-C4 122°; C6-C7-S8-C9 78°; C7-S8-C9-O10 61°; C13-C14-C15-C16 169°	19.31

C=C[C@H]1CCC[C@H](S[C@H]2O[C@H](F)C[C@@H]2C(C)(C)C)C1:

conformer	shape	energy above the lowest (kJ/mol)
1	C1-C2-C3-C4 10°; C6-C7-S8-C9 168°; C7-S8-C9-O10 80°; C13-C14-C15-C16 -54°; C2 on C3 axial; S8 on C7 equatorial	0.00
2	C1-C2-C3-C4 -139°; C6-C7-S8-C9 99°; C7-S8-C9-O10 -58°; C13-C14-C15-C16 65°; C2 on C3 axial; S8 on C7 equatorial	3.03
3	C1-C2-C3-C4 126°; C6-C7-S8-C9 165°; C7-S8-C9-O10 -42°; C13-C14-C15-C16 66°; C2 on C3 axial; S8 on C7 equatorial	8.90
4	C1-C2-C3-C4 11°; C6-C7-S8-C9 -61°; C7-S8-C9-O10 76°; C13-C14-C15-C16 59°; C2 on C3 axial; S8 on C7 equatorial	13.00
5	C1-C2-C3-C4 11°; C6-C7-S8-C9 97°; C7-S8-C9-O10 161°; C13-C14-C15-C16 61°; C2 on C3 axial; S8 on C7 equatorial	17.99

C=C[C@H]1CCC[C@H](S[C@H]2O[C@@H](F)C[C@H]2C(C)(C)C)C1:

conformer	shape	energy above the lowest (kJ/mol)
1	C1-C2-C3-C4 -123°; C6-C7-S8-C9 71°; C7-S8-C9-O10 56°; C13-C14-C15-C16 47°; C2 on C3 equatorial; S8 on C7 axial	0.00
2	C1-C2-C3-C4 -134°; C6-C7-S8-C9 81°; C7-S8-C9-O10 53°; C13-C14-C15-C16 169°; C2 on C3 axial; S8 on C7 equatorial	0.42
3	C1-C2-C3-C4 -137°; C6-C7-S8-C9 143°; C7-S8-C9-O10 60°; C13-C14-C15-C16 170°; C2 on C3 axial; S8 on C7 equatorial	0.54
4	C1-C2-C3-C4 -121°; C6-C7-S8-C9 174°; C7-S8-C9-O10 76°; C13-C14-C15-C16 170°; C2 on C3 equatorial; S8 on C7 axial	1.59
5	C1-C2-C3-C4 -138°; C6-C7-S8-C9 149°; C7-S8-C9-O10 67°; C13-C14-C15-C16 -49°; C2 on C3 axial; S8 on C7 equatorial	20.43